Tautomers (calculated, isolated molecules, 298.15 K, ±2 kJ/mol)

tautomer A	tautomer B	ΔH (A to B) (kJ/mol)	ΔG (A to B) (kJ/mol)	B at equilibrium (%)
CC(=O)OCNC(=O)NCC(C)C	C=C(O)OCN=C(O)NCC(C)C	177.7	183.8	<1
CC(=O)OCNC(=O)NCC(C)C	CC(=O)OCNC(O)=NCC(C)C	68.1	71.3	<1
CC(=O)OCNC(=O)NCC(C)C	C=C(O)OCNC(=O)NCC(C)C	105.4	112.1	<1
CC(=O)OCNC(=O)NCC(C)C	CC(=O)OCN=C(O)NCC(C)C	59.4	64.1	<1
CC(=O)OCNC(=O)NCC(N)=O	CC(=O)OCNC(=O)NC=C(N)O	92.5	92.7	<1
CC(=O)OCNC(=O)NCC(N)=O	C=C(O)OCNC(O)=NCC(=N)O	246.7	249.5	<1
CC(=O)OCNC(=O)NCC(N)=O	C=C(O)OCN=C(O)NC=C(N)O	262.8	268.4	<1
CC(=O)OCNC(=O)NCC(N)=O	C=C(O)OCN=C(O)NCC(N)=O	177.3	182.8	<1
CC(=O)OCNC(=O)NCCN	CC(=O)OCNC(O)=NCCN	58.3	60.0	<1
CC(=O)OCNC(=O)NCCN	CC(=O)OCN=C(O)NCCN	60.5	60.9	<1
CC(=O)OCNC(=O)NCCN	C=C(O)OCNC(O)=NCCN	141.7	150.6	<1
CC(=O)OCNC(=O)NCCN	C=C(O)OCNC(=O)NCCN	117.9	121.4	<1
CC(=O)OCNC(=O)NCCc1ccccc1	C=C(O)OCNC(O)=NCCc1ccccc1	193.7	201.2	<1
CC(=O)OCNC(=O)NCCc1ccccc1	C=C(O)OCNC(=O)NCCc1ccccc1	109.7	114.2	<1
CC(=O)OCNC(=O)NCCc1ccccc1	CC(=O)OCNC(O)=NCCc1ccccc1	79.3	80.9	<1
CC(=O)OCNC(=O)NCCc1ccccc1	C=C(O)OCN=C(O)NCCc1ccccc1	183.5	185.4	<1